Isomers, calculated (isolated molecules, 298.15 K)

C13H12ClNO2 (±0.7 kcal/mol):

isomer: ΔH relative to the lowest isomer listed (kcal/mol)
- C=C/C=C(\NC(C)=O)C(=O)c1ccc(Cl)cc1: 25.3
- CC(=O)Nc1oc(Cc2ccccc2)cc1Cl: 17.9
- COC(=O)c1cc2ccc(N)c(C)c2cc1Cl: 0.0

C10H9NS (±0.2 kcal/mol):

- N#C/C(=C\c1cccs1)C1CC1: 0.5
- N#C/C(=C/c1cccs1)C1CC1: 0.0

C15H30N3OPS (±0.3 kcal/mol):

- CC[C@@](COC)(C[C@@H](NP(C)C)C(C)(C)C)c1nncs1: 1.4
- CC[C@@](COC)(C[C@H](NP(C)C)C(C)(C)C)c1nncs1: 0.0

C7H9NO2 (±0.2 kcal/mol):

- O=[N+]([O-])/C=C\C=C/C1CC1: 4.4
- O=[N+]([O-])/C=C/C=C\C1CC1: 1.8
- O=[N+]([O-])/C=C\C=C\C1CC1: 1.8
- O=[N+]([O-])/C=C/C=C/C1CC1: 0.0

C4H9ClN2OS (±0.4 kcal/mol):

- ON[C@@H]1N[C@H](Cl)CCS1: 46.8
- COCNC(=S)NCCl: 19.9
- OCCNC(=S)NCCl: 13.1
- N[C@@H](CCl)C(=O)NCS: 1.8
- CSCNC(=O)NCCl: 0.0

C13H21N3O2S (±0.3 kcal/mol):

- N#C[C@@H]1N[C@H]2CCCN[C@@H]2[C@@H]1S[C@H]1CCC[C@@H](O)O1: 8.4
- N#C[C@@H]1N[C@@H]2CCCN[C@H]2[C@H]1S[C@@H]1CCC[C@H](O)O1: 6.5
- N#C[C@@H]1N[C@H]2CCCN[C@@H]2[C@H]1S[C@@H]1CCC[C@@H](O)O1: 3.3
- N#C[C@@H]1N[C@H]2CCCN[C@@H]2[C@H]1S[C@H]1CCC[C@@H](O)O1: 0.0

C8H11N (±0.4 kcal/mol):

- CN(C)c1ccccc1: 11.7
- Cc1cccc(CN)c1: 0.9
- C[C@@H](N)c1ccccc1: 0.0

C5H9N3O (±0.19 kcal/mol):

- CO/C(CN)=N\CC#N: 2.7
- CO/C(CN)=N/CC#N: 0.0